Conformers of CC(C)N(C#N)Nc1nnno1 (calculated, isolated molecules, atoms numbered as in the SMILES, hydrogens last, ±0.4 kJ/mol)

conformer	shape	ΔE (kJ/mol)
1	C1-C2-N4-C5 -40°; C2-N4-N7-C8 81°; N4-N7-C8-N9 -18°	0.00
2	C1-C2-N4-C5 55°; C2-N4-N7-C8 127°; N4-N7-C8-N9 159°	1.40
3	C1-C2-N4-C5 -161°; C2-N4-N7-C8 -125°; N4-N7-C8-N9 -159°	1.62
4	C1-C2-N4-C5 -161°; C2-N4-N7-C8 -122°; N4-N7-C8-N9 18°	3.54
5	C1-C2-N4-C5 160°; C2-N4-N7-C8 121°; N4-N7-C8-N9 -18°	4.18